Enthalpies of isomers (computed, isolated molecules, 298.15 K)

**C12H13FO (±3 kJ/mol)**

{"isomer": "C=C[C@H](F)O/C=C\\c1ccc(C)cc1", "enthalpy_above_the_lowest_of_these_kj_per_mol": 0.0}
{"isomer": "O[C@H](/C=C/c1ccc(F)cc1)C1CC1", "enthalpy_above_the_lowest_of_these_kj_per_mol": 22.6}

**C10H9Cl2NO (±1 kJ/mol)**

{"isomer": "O=C(CCCl)/N=C/c1ccc(Cl)cc1", "enthalpy_above_the_lowest_of_these_kj_per_mol": 0.0}
{"isomer": "O=C(CCCl)/N=C\\c1ccc(Cl)cc1", "enthalpy_above_the_lowest_of_these_kj_per_mol": 12.8}